Calculated conformers (gas phase, atoms numbered as in the SMILES, hydrogens last, from a machine-learned potential, ±0.4 kJ/mol):

**C=Cc1ccc2nc(C(F)(F)F)[nH]c2c1**

| conformer | shape | relative energy (kJ/mol) |
| --- | --- | --- |
| 1 | C1-C2-C3-C4 2°; N7-C8-C9-F10 -177° | 0.00 |
| 2 | C1-C2-C3-C4 180°; N7-C8-C9-F10 61° | 1.33 |
| 3 | C1-C2-C3-C4 165°; N7-C8-C9-F10 -4° | 2.95 |

**C=Cc1ccc2nc(C(N)=O)[nH]c2c1**

| conformer | shape | relative energy (kJ/mol) |
| --- | --- | --- |
| 1 | C1-C2-C3-C4 -1°; N7-C8-C9-N10 0°; C8-C9-N10-H20 -1° | 0.00 |
| 2 | C1-C2-C3-C4 166°; N7-C8-C9-N10 0°; C8-C9-N10-H20 1° | 1.33 |

**C=Cc1ccc2nc(C)[nH]c2c1**

| conformer | shape | relative energy (kJ/mol) |
| --- | --- | --- |
| 1 | C1-C2-C3-C4 -2° | 0.00 |
| 2 | C1-C2-C3-C4 170° | 0.71 |

**C=Cc1ccc2nc(C3CC3)[nH]c2c1**

| conformer | shape | relative energy (kJ/mol) |
| --- | --- | --- |
| 1 | C1-C2-C3-C4 -168°; N7-C8-C9-C10 35° | 0.00 |
| 2 | C1-C2-C3-C4 0°; N7-C8-C9-C10 148° | 6.01 |
| 3 | C1-C2-C3-C4 169°; N7-C8-C9-C10 -148° | 6.64 |

**C=Cc1ccc2nc(C=C)[nH]c2c1**

| conformer | shape | relative energy (kJ/mol) |
| --- | --- | --- |
| 1 | C1-C2-C3-C4 180°; N7-C8-C9-C10 180° | 0.00 |
| 2 | C1-C2-C3-C4 -2°; N7-C8-C9-C10 0° | 0.60 |
| 3 | C1-C2-C3-C4 180°; N7-C8-C9-C10 0° | 1.58 |

**C=Cc1ccc2nc(CN)[nH]c2c1**

| conformer | shape | relative energy (kJ/mol) |
| --- | --- | --- |
| 1 | C1-C2-C3-C4 -6°; N7-C8-C9-N10 -156°; C8-C9-N10-H21 78° | 0.00 |
| 2 | C1-C2-C3-C4 -166°; N7-C8-C9-N10 -154°; C8-C9-N10-H21 78° | 0.82 |
| 3 | C1-C2-C3-C4 2°; N7-C8-C9-N10 4°; C8-C9-N10-H21 -54° | 7.92 |
| 4 | C1-C2-C3-C4 -174°; N7-C8-C9-N10 2°; C8-C9-N10-H21 57° | 8.61 |
| 5 | C1-C2-C3-C4 2°; N7-C8-C9-N10 80°; C8-C9-N10-H21 -58° | 10.72 |